Conformers of C=C(C)C/N=C(/CCCl)OC, calculated (isolated molecules, atoms numbered as in the SMILES, hydrogens last, ±0.004 eV)

| conformer | shape | relative energy (eV) |
| --- | --- | --- |
| 1 | C1-C2-C4-N5 0°; C2-C4-N5-C6 -177°; N5-C6-C7-C8 -1°; C6-C7-C8-Cl9 -180°; N5-C6-O10-C11 178° | 0.000 |
| 2 | C1-C2-C4-N5 -124°; C2-C4-N5-C6 179°; N5-C6-C7-C8 1°; C6-C7-C8-Cl9 -179°; N5-C6-O10-C11 -180° | 0.004 |
| 3 | C1-C2-C4-N5 118°; C2-C4-N5-C6 -96°; N5-C6-C7-C8 -1°; C6-C7-C8-Cl9 -180°; N5-C6-O10-C11 -180° | 0.025 |